Geometry, calculated (isolated molecules, Å, at the energy minimum):

21
C7H11NO2
H -3.9495 0.9937 -0.2393
C 2.7629 1.5180 1.8386
H -1.3496 -0.2960 -3.1877
C -2.7892 -0.0684 -1.6318
O 1.0648 -0.0371 0.3275
H -2.1295 0.9839 0.0729
O -0.1080 -1.9339 -0.0743
C 0.1748 -0.7932 -0.3552
C -1.4660 -0.5690 -2.1377
H 2.2451 1.9763 1.0100
H 3.1194 -0.2059 2.9730
C 1.6937 -0.7145 1.4141
C 2.5885 0.2336 2.1368
H 2.2591 -1.5654 1.0307
H -0.1005 0.8909 -1.4277
H -1.4430 -1.6571 -2.0858
C -2.9632 0.6790 -0.5450
N -0.3226 -0.0880 -1.4025
H -3.6486 -0.3658 -2.2220
H 0.9304 -1.1140 2.0829
H 3.4312 2.1329 2.4225
SMILES: C=CCNC(=O)OCC=C

48
C14H24N6O2S2
C -4.1664 -0.2352 1.3600
H 1.7826 1.0874 0.4994
H 2.3486 -1.2390 1.3690
H -1.6487 -1.7318 1.5676
S -5.5698 -0.6955 0.4722
S 4.9099 -1.1796 -2.0317
H -2.8851 1.4378 1.5302
H -0.7394 2.4834 -1.4660
H -0.3691 0.8169 4.2195
H 1.7802 -2.2421 0.0176
H 2.6401 -1.6408 -2.2407
N -1.2390 -0.1996 2.7047
C -0.8156 0.8902 -0.1931
C -3.1323 0.6771 0.7884
H 6.7195 0.1484 -1.3065
O 0.9172 0.5734 2.6647
C -1.8540 -0.0684 0.3823
H -1.2243 0.2757 -2.5969
C -6.0705 -1.6833 1.7756
O 0.1618 -0.8767 -1.4600
H 3.5078 0.8895 -3.2925
H -2.7410 0.8383 -2.3621
C 0.3656 0.0853 -0.7405
C -0.1550 0.4254 3.2138
N -4.0831 -0.7838 2.5449
H 1.8862 0.2106 -3.3337
H -6.9833 -2.2513 1.7417
C 1.7775 0.5864 -0.4681
H 5.4844 1.1705 -2.0582
H -0.4616 1.5525 0.5999
C 2.5896 -1.5904 0.3677
H 5.2388 0.5441 -0.4050
H -3.5219 1.2027 -0.0810
N 2.7914 -0.4453 -0.4973
H -5.2314 -2.1207 3.7263
H 3.0498 2.1131 -1.2644
C 2.7060 0.4923 -2.6748
C 3.1490 -0.7446 -1.8707
C 2.2265 1.4956 -1.6205
H 1.4421 2.1530 -1.9952
H -2.0893 -0.8078 -0.3862
N -1.2102 -0.8289 1.4589
H -2.1163 -0.2192 3.2125
C 5.6505 0.3282 -1.3882
C -5.1601 -1.6020 2.7840
N -1.3979 1.7568 -1.2257
N -1.7728 1.1181 -2.4452
H 3.5127 -2.1669 0.4032
SMILES: CS[C@@H]1CC[C@@H](C(=O)[C@@H](NN)[C@H](Cc2nccs2)NNC=O)N1C

48
C14H24N6O2S2
H 1.9265 -5.8962 -3.0010
N 1.1408 -2.6708 -3.4341
H -0.7777 -1.8362 0.4467
H -2.9104 3.3985 2.7418
H 1.6720 -0.8066 -1.8808
H -2.8493 4.9490 3.6076
N 1.1566 -2.9878 1.2066
H -0.3107 -0.1309 3.7777
N 0.7424 0.3025 -3.2026
H -1.5279 0.9187 4.5300
N 0.9210 -0.1237 -1.8787
N -1.1323 1.4068 2.5571
O 1.2306 0.0606 1.7012
H 1.1591 2.2186 -2.6228
H -1.6859 -2.3611 -1.6912
C -0.9467 0.9159 1.2069
H 1.2788 2.7763 1.2579
H 0.7011 2.1125 3.3527
H -0.1411 2.0259 -0.5140
C 0.0587 -1.2354 0.0805
C -0.6432 2.2062 0.4351
H -1.8658 0.4337 0.8617
H -1.2559 -1.4441 -3.1248
N 1.2319 -2.0902 0.0891
H 0.0864 4.0673 1.3273
C 0.2252 2.9933 1.4220
C 1.0270 1.5962 -3.5196
C -2.2889 4.2573 2.9838
H 0.8183 -0.4047 -3.9254
H 2.0369 -1.4842 0.2213
H 1.5651 -2.5503 2.0266
H -2.0305 -0.2956 3.3511
H 2.7765 -3.7309 -4.2713
C 0.1431 -2.9315 -2.6312
C 1.9120 -3.7902 -3.6299
H 1.7154 -3.7967 0.9729
H -1.0497 0.0000 -1.2846
H -1.5846 2.7202 0.2456
C -0.1799 2.4773 2.8152
S -0.8627 3.7268 3.9428
C -0.2741 -0.7668 -1.3399
C -1.2458 0.4163 3.6066
S 0.0778 -4.5626 -2.0865
H -1.9870 4.7708 2.0724
O 1.0939 2.0169 -4.6521
C 1.4925 -4.9119 -2.9829
C -0.8522 -1.8972 -2.2187
C 0.2126 -0.0624 1.0517
SMILES: CS[C@@H]1CC[C@@H](C(=O)[C@H](NN)[C@H](Cc2nccs2)NNC=O)N1C

16
C5H8ClFO
O 1.3197 -0.6714 -1.5767
H -0.6814 1.1874 1.3781
C -0.8319 -0.5743 -0.6446
Cl -0.3601 3.3434 0.4824
H 0.7932 1.9514 1.9689
H 2.2141 -0.3218 -1.5452
C 1.0061 1.0195 0.0614
H -1.8781 -2.3262 0.0573
C 0.5453 0.0039 -0.6762
F -0.6545 -1.6143 1.4778
C 0.2065 1.7330 1.0830
C -0.8920 -1.8716 0.1330
H -0.1343 -2.5746 -0.2085
H -1.5431 0.1332 -0.2252
H -1.1335 -0.7781 -1.6734
H 2.0237 1.3606 -0.0921
SMILES: O/C(=C/CCl)CCF

16
C5H8ClFO
H 1.4522 -2.3526 -0.2176
C -0.3259 2.1800 0.6154
C -0.0945 -0.2937 0.2262
Cl 1.8582 -1.9061 -2.4935
O 0.8152 -0.5336 1.2132
H 0.3651 2.3775 -0.2016
C -1.0327 0.8526 0.4485
H -0.8840 -0.8816 -1.6086
H -1.6381 0.6698 1.3395
F 0.4302 2.1560 1.7959
C 0.7952 -2.2121 -1.0674
H -1.0354 2.9986 0.7111
H 0.2770 -3.1391 -1.2922
H 0.8639 0.2366 1.7870
C -0.1387 -1.0819 -0.8530
H -1.7079 0.9295 -0.4029
SMILES: O/C(=C\CCl)CCF

27
C7H13NO5S
H -4.2056 -1.0827 0.2985
H 2.0310 -0.8640 1.4108
O -2.7359 2.0998 0.2938
H -0.1402 1.5366 -0.2242
H 3.7625 1.2079 -2.3885
C -0.2303 0.5105 -0.5961
H 1.2473 0.7385 1.5590
O 3.2038 -1.5137 -0.7277
H -0.3614 0.5179 -1.6754
H -0.0105 -0.9260 2.8896
S -2.8983 0.7913 -0.2622
H -1.5806 -1.1594 -0.3710
O 2.0328 0.4196 -0.8655
C -1.4146 -0.1702 0.0708
C 4.1873 0.4170 -1.7788
H -3.8597 -0.0307 1.7151
H -0.1418 -1.9859 1.4660
C 1.1380 -0.2854 1.1845
H 4.8313 0.8667 -1.0246
C -4.1292 -0.0627 0.6645
O -3.1648 0.6283 -1.6618
O -1.2686 -0.2510 1.4639
C 3.1178 -0.3739 -1.0840
H 4.7824 -0.2597 -2.3828
H -5.0560 0.4764 0.4823
N 0.9368 -0.2969 -0.2616
C -0.0736 -0.9484 1.8055
SMILES: CC(=O)ON1CCO[C@@H](S(C)(=O)=O)C1